# Reaction enthalpies from bond strengths, calculated (gas phase, 298.15 K, bond dissociation enthalpies in kJ/mol, ±2 kJ/mol)

C=COCc1ccc(OC)cc1 + water, O -> COc1ccc(CO)cc1 + vinyl alcohol, C=CO; broken C-O in C=COCc1ccc(OC)cc1 219.8, O-H in water, O 496.4; formed C-O in COc1ccc(CO)cc1 338.9, O-H in vinyl alcohol, C=CO 357.9; ΔH 716.2 - 696.8 = 19.4 kJ/mol

CCCOc1cccc(CC)c1 + bromine, BrBr -> CCc1cccc(OCCCBr)c1 + hydrogen bromide, Br; broken C-H in CCCOc1cccc(CC)c1 425.3, Br-Br in bromine, BrBr 192.5; formed C-Br in CCc1cccc(OCCCBr)c1 300.5, H-Br in hydrogen bromide, Br 364.7; ΔH 617.8 - 665.2 = -47.4 kJ/mol

Cc1cccc(-c2ccccc2)c1 + hydrogen chloride, Cl -> Cc1cccc(Cl)c1 + benzene, c1ccccc1; broken C-C in Cc1cccc(-c2ccccc2)c1 492.7, Cl-H in hydrogen chloride, Cl 431.1; formed C-Cl in Cc1cccc(Cl)c1 405.6, C-H in benzene, c1ccccc1 471.0; ΔH 923.8 - 876.6 = 47.2 kJ/mol

CC(=O)n1nc(C(N)(CS)c2nnn[nH]2)c2c1NCC2 + chlorine, ClCl -> CC(=O)n1nc(C(N)(c2nnn[nH]2)C(S)Cl)c2c1NCC2 + hydrogen chloride, Cl; broken C-H in CC(=O)n1nc(C(N)(CS)c2nnn[nH]2)c2c1NCC2 394.0, Cl-Cl in chlorine, ClCl 242.0; formed C-Cl in CC(=O)n1nc(C(N)(c2nnn[nH]2)C(S)Cl)c2c1NCC2 320.6, H-Cl in hydrogen chloride, Cl 431.1; ΔH 636.0 - 751.7 = -115.7 kJ/mol

[N-]=[N+]=CC(=O)Cc1ccc([N+](=O)[O-])cc1 + chlorine, ClCl -> hydrogen chloride, Cl + [N-]=[N+]=CC(=O)Cc1ccc([N+](=O)[O-])c(Cl)c1; broken H-C in [N-]=[N+]=CC(=O)Cc1ccc([N+](=O)[O-])cc1 483.5, Cl-Cl in chlorine, ClCl 242.0; formed H-Cl in hydrogen chloride, Cl 431.1, C-Cl in [N-]=[N+]=CC(=O)Cc1ccc([N+](=O)[O-])c(Cl)c1 383.6; ΔH 725.5 - 814.7 = -89.2 kJ/mol